Calculated electron affinities of radicals (isolated molecules, 298.15 K, ±0.5 kcal/mol):

radical: anion | electron affinity (kcal/mol)
- N#C[C]1CC(=O)OC1=O: N#C[C-]1CC(=O)OC1=O | 81.3
- N#CC1[CH]C(=O)OC1=O: N#CC1[CH-]C(=O)OC1=O | 76.2
- N#CC1=C[N]C=N1: N#Cc1c[n-]cn1 | 82.8